Calculated conformers (isolated molecules, atoms numbered as in the SMILES, hydrogens last, ±0.1 kcal/mol):

**C[C@H]1CO[C@@H](CN)C1**

conformer	shape	relative energy (kcal/mol)
1	O4-C5-C6-N7 57°; C5-C6-N7-H18 177°	0.00
2	O4-C5-C6-N7 60°; C5-C6-N7-H18 178°	0.21
3	O4-C5-C6-N7 -57°; C5-C6-N7-H18 -63°	0.36
4	O4-C5-C6-N7 -62°; C5-C6-N7-H18 177°	0.42
5	O4-C5-C6-N7 58°; C5-C6-N7-H18 66°	0.64

**Cl[C@H](CCOc1ccccc1)[C@H]1CO1**

conformer	shape	relative energy (kcal/mol)
1	Cl1-C2-C3-C4 66°; C2-C3-C4-O5 63°; C3-C4-O5-C6 -177°; C4-O5-C6-C7 -1°; Cl1-C2-C12-C13 -147°	0.00
2	Cl1-C2-C3-C4 180°; C2-C3-C4-O5 -57°; C3-C4-O5-C6 173°; C4-O5-C6-C7 -174°; Cl1-C2-C12-C13 -146°	0.10
3	Cl1-C2-C3-C4 68°; C2-C3-C4-O5 62°; C3-C4-O5-C6 -179°; C4-O5-C6-C7 -180°; Cl1-C2-C12-C13 99°	0.13
4	Cl1-C2-C3-C4 65°; C2-C3-C4-O5 56°; C3-C4-O5-C6 75°; C4-O5-C6-C7 -172°; Cl1-C2-C12-C13 -147°	0.93
5	Cl1-C2-C3-C4 175°; C2-C3-C4-O5 76°; C3-C4-O5-C6 -172°; C4-O5-C6-C7 174°; Cl1-C2-C12-C13 -144°	0.99

**CP(C)[C@](O)(C#N)C[SiH3]**

conformer	shape	relative energy (kcal/mol)
1	C1-P2-C4-O5 65°; P2-C4-O5-H16 173°; P2-C4-C8-Si9 -179°	0.00
2	C1-P2-C4-O5 69°; P2-C4-O5-H16 -180°; P2-C4-C8-Si9 -51°	0.29
3	C1-P2-C4-O5 -180°; P2-C4-O5-H16 -50°; P2-C4-C8-Si9 -168°	0.83
4	C1-P2-C4-O5 160°; P2-C4-O5-H16 64°; P2-C4-C8-Si9 67°	1.57
5	C1-P2-C4-O5 -49°; P2-C4-O5-H16 69°; P2-C4-C8-Si9 -173°	2.19

**CN(C)[C@H](C[C@H](O)c1ncc(Cl)o1)[C@H]1CC[C@H]1SC(F)F**

conformer	shape	relative energy (kcal/mol)
1	C1-N2-C4-C5 -82°; N2-C4-C5-C6 -49°; C4-C5-C6-O7 67°; C5-C6-O7-H32 -48°; C5-C6-C8-N9 -73°; hydrogen bond O7-H···N2 1.90 Å	0.00
2	C1-N2-C4-C5 -157°; N2-C4-C5-C6 61°; C4-C5-C6-O7 -64°; C5-C6-O7-H32 38°; C5-C6-C8-N9 -115°; hydrogen bond O7-H···N2 1.85 Å	0.06
3	C1-N2-C4-C5 -157°; N2-C4-C5-C6 66°; C4-C5-C6-O7 -63°; C5-C6-O7-H32 32°; C5-C6-C8-N9 -112°; hydrogen bond O7-H···N2 1.85 Å	0.83
4	C1-N2-C4-C5 -158°; N2-C4-C5-C6 60°; C4-C5-C6-O7 -65°; C5-C6-O7-H32 42°; C5-C6-C8-N9 8°; hydrogen bond O7-H···N2 1.87 Å	1.09
5	C1-N2-C4-C5 81°; N2-C4-C5-C6 56°; C4-C5-C6-O7 52°; C5-C6-O7-H32 -170°; C5-C6-C8-N9 -56°	4.13

**CN(C)[C@H](C[C@H](O)c1ncc(Cl)o1)[C@H]1CC[C@@H]1SC(F)F**

conformer	shape	relative energy (kcal/mol)
1	C1-N2-C4-C5 78°; N2-C4-C5-C6 63°; C4-C5-C6-O7 -66°; C5-C6-O7-H32 39°; C5-C6-C8-N9 -1°; hydrogen bond O7-H···N2 1.87 Å	0.00
2	C1-N2-C4-C5 -155°; N2-C4-C5-C6 66°; C4-C5-C6-O7 -63°; C5-C6-O7-H32 32°; C5-C6-C8-N9 -107°; hydrogen bond O7-H···N2 1.86 Å	0.02
3	C1-N2-C4-C5 -154°; N2-C4-C5-C6 61°; C4-C5-C6-O7 -64°; C5-C6-O7-H32 37°; C5-C6-C8-N9 2°; hydrogen bond O7-H···N2 1.85 Å	0.97
4	C1-N2-C4-C5 -156°; N2-C4-C5-C6 61°; C4-C5-C6-O7 57°; C5-C6-O7-H32 -89°; C5-C6-C8-N9 -61°	2.26
5	C1-N2-C4-C5 -154°; N2-C4-C5-C6 69°; C4-C5-C6-O7 -177°; C5-C6-O7-H32 174°; C5-C6-C8-N9 -138°	2.59

**O=C(CCn1cnnn1)[C@H]1C[C@H]2CSCS[C@@H]2S1**

conformer	shape	relative energy (kcal/mol)
1	O1-C2-C3-C4 -40°; C2-C3-C4-N5 -63°; C3-C4-N5-C6 97°; O1-C2-C10-C11 104°	0.00
2	O1-C2-C3-C4 12°; C2-C3-C4-N5 69°; C3-C4-N5-C6 -102°; O1-C2-C10-C11 0°	1.28
3	O1-C2-C3-C4 8°; C2-C3-C4-N5 71°; C3-C4-N5-C6 -97°; O1-C2-C10-C11 -4°	1.30